Computed reaction enthalpies from bond strengths (gas phase, 298.15 K, bond dissociation enthalpies in kJ/mol, ±2 kJ/mol):

O=C(O)Cc1cccnc1C1CCC1 + water (O) -> O=C(O)Cc1cccnc1O + cyclobutane (C1CCC1): ΔH 14.1 kJ/mol
  broken: C-C in O=C(O)Cc1cccnc1C1CCC1 418.3, O-H in water (O) 496.4
  formed: C-O in O=C(O)Cc1cccnc1O 483.0, C-H in cyclobutane (C1CCC1) 417.6

O=C(O)c1cccnc1Cc1ccccc1 + chlorine (ClCl) -> hydrogen chloride (Cl) + O=C(O)c1cccnc1Cc1ccc(Cl)cc1: ΔH -124.6 kJ/mol
  broken: H-C in O=C(O)c1cccnc1Cc1ccccc1 471.8, Cl-Cl in chlorine (ClCl) 242.0
  formed: H-Cl in hydrogen chloride (Cl) 431.1, C-Cl in O=C(O)c1cccnc1Cc1ccc(Cl)cc1 407.3

O=C(O)c1cccnc1F + ammonia (N) -> Nc1ncccc1C(=O)O + hydrogen fluoride (F): ΔH -66.0 kJ/mol
  broken: C-F in O=C(O)c1cccnc1F 517.4, N-H in ammonia (N) 448.6
  formed: C-N in Nc1ncccc1C(=O)O 461.7, F-H in hydrogen fluoride (F) 570.3

O=C(OO)c1ncccc1[N+](=O)[O-] + chlorine (ClCl) -> O=C(OO)c1nccc(Cl)c1[N+](=O)[O-] + hydrogen chloride (Cl): ΔH -100.0 kJ/mol
  broken: C-H in O=C(OO)c1ncccc1[N+](=O)[O-] 484.2, Cl-Cl in chlorine (ClCl) 242.0
  formed: C-Cl in O=C(OO)c1nccc(Cl)c1[N+](=O)[O-] 395.1, H-Cl in hydrogen chloride (Cl) 431.1

2-formylpyridine (O=Cc1ccccn1) + ammonia (N) -> formamide (NC=O) + pyridine (c1ccncc1): ΔH -23.0 kJ/mol
  broken: C-C in 2-formylpyridine (O=Cc1ccccn1) 393.2, N-H in ammonia (N) 448.6
  formed: C-N in formamide (NC=O) 416.0, C-H in pyridine (c1ccncc1) 448.8

O=Cc1cccnc1C1CC1 + chloromethane (CCl) -> Cc1ncccc1C=O + chlorocyclopropane (ClC1CC1): ΔH 8.5 kJ/mol
  broken: C-C in O=Cc1cccnc1C1CC1 456.8, C-Cl in chloromethane (CCl) 349.7
  formed: C-C in Cc1ncccc1C=O 414.2, C-Cl in chlorocyclopropane (ClC1CC1) 383.8

O=Cc1cccnc1CO + chloromethane (CCl) -> Cc1cccnc1CO + O=CCl: ΔH -26.3 kJ/mol
  broken: C-C in O=Cc1cccnc1CO 408.7, C-Cl in chloromethane (CCl) 349.7
  formed: C-C in Cc1cccnc1CO 437.6, C-Cl in O=CCl 347.1